**Geometry (computed, gas phase, Å, at the energy minimum)**

21
C7H14
H 2.157 -2.346 1.704
H -1.031 -0.527 1.667
C 1.655 -0.767 -0.491
H 1.226 -1.529 -1.145
C -1.438 1.181 -1.011
H 0.668 -2.906 0.947
H -1.010 -1.187 0.038
H -1.806 0.342 -1.593
C 1.105 -2.108 1.551
C 0.938 -0.766 0.852
C -1.687 2.548 -1.564
H 1.385 0.010 1.483
H 2.715 -0.991 -0.367
H -1.277 3.315 -0.909
H 1.563 0.194 -0.995
H -0.430 1.767 0.719
H -2.755 2.734 -1.683
H 0.610 -2.116 2.523
H -1.232 2.661 -2.549
C -0.550 -0.437 0.689
C -0.805 0.929 0.135

Structure: C/C=C/CC(C)C